Heats of reaction (computed, gas phase, 298.15 K, ±0.03 eV):

| reaction | heat of reaction (eV) | Gibbs energy of reaction (eV) |
| --- | --- | --- |
| ONC1CCCCCNC1Br + ClCl ⇌ ONC1C(Cl)CCCCNC1Br + Cl | -1.272 | -1.241 |
| ONC1CCCCCNC1Br + Cl ⇌ ONC1CCCCCNC1Cl + Br | 0.269 | 0.258 |
| ONC1CCCCCNC1Br + N ⇌ NC1NCCCCCC1NO + Br | 0.362 | 0.392 |
| ONC1CCCCCNC1Br ⇌ ONC1=CNCCCCC1 + Br | 0.807 | 0.322 |
| ONC1CCCCCNC1Br + ClCl ⇌ ONC1(Cl)CCCCCNC1Br + Cl | -1.238 | -1.214 |
| CN=C(CC(=O)O)OC + CN ⇌ CN=C(CC(=O)NC)OC + O | -0.372 | -0.346 |
| CN=C(CC(=O)O)OC + ClCl ⇌ CN=C(OC)C(Cl)C(=O)O + Cl | -0.967 | -0.933 |
| CN=C(CC(=O)O)OC + C ⇌ CCC(=NC)OC + O=CO | 0.343 | 0.254 |
| CN=C(CC(=O)O)OC ⇌ CN=C(C)OC + O=C=O | -0.411 | -0.880 |
| CN=C(CC(=O)O)OC + CO ⇌ CN=C(CC(=O)OC)OC + O | -0.221 | -0.164 |
| CN=C(CC(=O)O)OC + [H][H] ⇌ CNC(CC(=O)O)OC | -0.687 | -0.269 |
| CN=C(CC(=O)O)OC + C ⇌ CCC(=O)O + CN=COC | 0.152 | 0.072 |
| CN=C(CC(=O)O)OC + ClCl ⇌ COC(CC(=O)O)=NCCl + Cl | -1.312 | -1.258 |
| O=CCO[SiH2]Oc1ccccc1 + CN ⇌ CN=CCO[SiH2]Oc1ccccc1 + O | -0.314 | -0.217 |
| O=CCO[SiH2]Oc1ccccc1 + ClCl ⇌ O=CCO[SiH2]Oc1ccccc1Cl + Cl | -1.265 | -1.212 |
| O=CCO[SiH2]Oc1ccccc1 + O ⇌ OC(O)CO[SiH2]Oc1ccccc1 | -0.422 | 0.080 |
| O=CCO[SiH2]Oc1ccccc1 + C ⇌ C=O + CCO[SiH2]Oc1ccccc1 | 0.357 | 0.283 |
| O=CCO[SiH2]Oc1ccccc1 + NO ⇌ ON=CCO[SiH2]Oc1ccccc1 + O | -0.554 | -0.489 |
| O=CCO[SiH2]Oc1ccccc1 + C#N ⇌ N#CC(O)CO[SiH2]Oc1ccccc1 | -0.684 | -0.175 |
| O=CCO[SiH2]Oc1ccccc1 + CO ⇌ COC(O)CO[SiH2]Oc1ccccc1 | -0.571 | -0.005 |
| O=CCO[SiH2]Oc1ccccc1 + [H][H] ⇌ OCCO[SiH2]Oc1ccccc1 | -0.863 | -0.490 |
| NC(=O)C1=CC2C=CCC1C2 + C ⇌ CC1=CC2C=CCC1C2 + NC=O | 0.395 | 0.289 |
| NC(=O)C1=CC2C=CCC1C2 + BrBr ⇌ NC(=O)C1(Br)C2CC=CC(C2)C1Br | -1.077 | -0.546 |
| NC(=O)C1=CC2C=CCC1C2 + O ⇌ NC(=O)C1(O)CC2C=CCC1C2 | -0.633 | -0.109 |
| NC(=O)C1=CC2C=CCC1C2 + Br ⇌ NC(=O)C1=CC2CC(Br)CC1C2 | -0.782 | -0.307 |
| NC(=O)C1=CC2C=CCC1C2 + BrBr ⇌ NC(=O)C1=CC2CC1CC(Br)C2Br | -1.318 | -0.820 |
| NC(=O)C1=CC2C=CCC1C2 + [H][H] ⇌ NC(=O)C1CC2C=CCC1C2 | -1.276 | -0.911 |
| NC(=O)C1=CC2C=CCC1C2 + [H][H] ⇌ NC(=O)C1=CC2CCCC1C2 | -1.237 | -0.848 |
| NC(=O)C1=CC2C=CCC1C2 + ClCl ⇌ NC(=O)C1=CC2(Cl)C=CCC1C2 + Cl | -1.379 | -1.354 |
| C=Cc1nc(C(=O)O)cs1 + Cl ⇌ O=C(O)c1csc(CCCl)n1 | -0.535 | -0.066 |
| C=Cc1nc(C(=O)O)cs1 + C=CC=C ⇌ O=C(O)c1csc(C2CC=CCC2)n1 | -1.669 | -1.027 |
| C=Cc1nc(C(=O)O)cs1 + BrBr ⇌ O=C(O)c1csc(C(Br)CBr)n1 | -1.041 | -0.533 |
| C=Cc1nc(C(=O)O)cs1 + O ⇌ O=C(O)c1csc(CCO)n1 | -0.346 | 0.149 |
| C=Cc1nc(C(=O)O)cs1 + Cl ⇌ CC(Cl)c1nc(C(=O)O)cs1 | -0.537 | -0.065 |
| C=Cc1nc(C(=O)O)cs1 + O[N+](=O)[O-] ⇌ C=Cc1nc(C(=O)O)c([N+](=O)[O-])s1 + O | -0.604 | -0.562 |
| C=Cc1nc(C(=O)O)cs1 + CN ⇌ C=Cc1nc(C(=O)NC)cs1 + O | -0.448 | -0.434 |
| C=Cc1nc(C(=O)O)cs1 + C ⇌ C=C + Cc1nc(C(=O)O)cs1 | 0.279 | 0.217 |
| COc1ccc(C(C)(O)C#N)cc1 + O[N+](=O)[O-] ⇌ COc1ccc(C(C)(O)C#N)c([N+](=O)[O-])c1 + O | -1.088 | -0.982 |
| COc1ccc(C(C)(O)C#N)cc1 + O ⇌ COc1ccc(C(C)(O)C(N)=O)cc1 | -0.953 | -0.441 |
| COc1ccc(C(C)(O)C#N)cc1 + ClCl ⇌ CC(O)(C#N)c1ccc(OCCl)cc1 + Cl | -1.289 | -1.254 |
| COc1ccc(C(C)(O)C#N)cc1 + ClCl ⇌ COc1ccc(C(O)(C#N)CCl)cc1 + Cl | -1.161 | -1.128 |
| COc1ccc(C(C)(O)C#N)cc1 + ClCl ⇌ COc1ccc(C(C)(O)C#N)c(Cl)c1 + Cl | -1.147 | -1.094 |
| COc1ccc(C(C)(O)C#N)cc1 + C ⇌ CC + COc1ccc(C(O)C#N)cc1 | 0.323 | 0.264 |
| COc1ccc(C(C)(O)C#N)cc1 ⇌ C=C(C#N)c1ccc(OC)cc1 + O | 0.310 | -0.181 |
| COc1ccc(C(C)(O)C#N)cc1 + O[N+](=O)[O-] ⇌ COc1ccc(C(C)(O)C#N)cc1[N+](=O)[O-] + O | -1.034 | -0.973 |
| COC(=O)C1CCCCC1Cl ⇌ COC(=O)C1=CCCCC1 + Cl | 0.576 | 0.092 |
| COC(=O)C1CCCCC1Cl + C ⇌ CC1CCCCC1Cl + COC=O | 0.364 | 0.276 |
| COC(=O)C1CCCCC1Cl ⇌ COC(=O)C1C=CCCC1 + Cl | 0.714 | 0.235 |
| COC(=O)C1CCCCC1Cl + ClCl ⇌ COC(=O)C1CCCC(Cl)C1Cl + Cl | -1.275 | -1.230 |
| COC(=O)C1CCCCC1Cl + O ⇌ CO + O=C(O)C1CCCCC1Cl | 0.232 | 0.175 |
| COC(=O)C1CCCCC1Cl + O ⇌ COC(=O)C1CCCCC1O + Cl | 0.139 | 0.176 |
| COC(=O)C1CCCCC1Cl + ClCl ⇌ COC(=O)C1C(Cl)CCCC1Cl + Cl | -1.271 | -1.247 |
| CC(=O)Nc1ccc2ccc([N+](=O)[O-])cc2n1 + O[N+](=O)[O-] ⇌ CC(=O)Nc1ccc2c([N+](=O)[O-])cc([N+](=O)[O-])cc2n1 + O | -1.049 | -0.986 |
| CC(=O)Nc1ccc2ccc([N+](=O)[O-])cc2n1 + O ⇌ CC(=O)O + Nc1ccc2ccc([N+](=O)[O-])cc2n1 | 0.013 | -0.049 |
| CC(=O)Nc1ccc2ccc([N+](=O)[O-])cc2n1 + 3 [H][H] ⇌ CC(=O)Nc1ccc2ccc(N)cc2n1 + 2 O | -4.804 | -4.667 |
| CC(=O)Nc1ccc2ccc([N+](=O)[O-])cc2n1 + ClCl ⇌ O=C(CCl)Nc1ccc2ccc([N+](=O)[O-])cc2n1 + Cl | -1.120 | -1.068 |
| CC(=O)Nc1ccc2ccc([N+](=O)[O-])cc2n1 + ClCl ⇌ CC(=O)Nc1cc(Cl)c2ccc([N+](=O)[O-])cc2n1 + Cl | -1.237 | -1.213 |
| CC(=O)Nc1ccc2ccc([N+](=O)[O-])cc2n1 + C ⇌ CC + O=CNc1ccc2ccc([N+](=O)[O-])cc2n1 | 0.397 | 0.392 |
| CC(=O)Nc1ccc2ccc([N+](=O)[O-])cc2n1 + ClCl ⇌ CC(=O)Nc1ccc2cc(Cl)c([N+](=O)[O-])cc2n1 + Cl | -0.946 | -0.925 |
| CC(=O)Nc1ccc2ccc([N+](=O)[O-])cc2n1 + O[N+](=O)[O-] ⇌ CC(=O)Nc1ccc2ccc([N+](=O)[O-])c([N+](=O)[O-])c2n1 + O | -0.779 | -0.706 |